**Isomers (calculated, gas phase, 298.15 K)**

C6H8ClNO (±0.008 eV)

isomer: ΔH relative to the lowest isomer listed (eV)
C=C[C@@H](Cl)N/C=C\C=O: 0.000
C=C[C@@H](Cl)N/C=C/C=O: 0.172

C14H17F4N3O2S (±0.04 eV)

C[C@@H]1NC[C@@]2(S(=O)(=O)c3ccc(F)nc3)NCC[C@H]2[C@H]1C(F)(F)F: 0.000
O=C(N[C@@H]1CCC[C@@H]2CC[C@@H]21)[C@H](CF)Oc1snnc1C(F)(F)F: 1.515

C6H9Br (±0.007 eV)

C=C(/C=C/Br)CC: 0.000
C=C(/C=C\Br)CC: 0.123

C6H6N2O (±0.008 eV)

C#C/C=C/C=N/C(N)=O: 0.000
C#C/C=C\C=N\C(N)=O: 0.024
C#C/C=C/C=N\C(N)=O: 0.151
C#C/C=C\C=N/C(N)=O: 0.162

C8H11NOS3 (±0.02 eV)

CC(=O)NCSSCc1cccs1: 0.000
C[S@@](=O)CSSCc1ccncc1: 1.272

C7H10FNO4 (±0.02 eV)

CC(=O)NCC(=O)OC(=O)CCF: 0.000
O=C(O)[C@@H]1CC[C@@H](F)[C@@H]([N+](=O)[O-])C1: 2.435

C6H9BO3 (±0.009 eV)

CC#C/C=C/OCB(O)O: 0.000
CC#C/C=C\OCB(O)O: 0.032

C7H9NO4 (±0.01 eV)

COC(=O)/C=C/C=N/CC(=O)O: 0.000
COC(=O)/C=C\C=N\CC(=O)O: 0.036
COC(=O)/C=C/C=N\CC(=O)O: 0.062
COC(=O)/C=C\C=N/CC(=O)O: 0.156